## Conformers, calculated (isolated molecules, atoms numbered as in the SMILES, hydrogens last, from a machine-learned potential, ±0.1 kcal/mol)

### CC(C)(C)[C@@H]1CC[C@@H](C(F)(F)F)[C@H](Cl)C1

conformer	shape	energy above the lowest (kcal/mol)
1	C1-C2-C5-C6 -176°; C7-C8-C9-F10 -168°; C2 on C5 equatorial; C9 on C8 equatorial; Cl14 on C13 equatorial	0.00
2	C1-C2-C5-C6 -66°; C7-C8-C9-F10 179°	4.06
3	C1-C2-C5-C6 -63°; C7-C8-C9-F10 -179°	5.16

### CC(C)(C)[C@@H]1CC[C@H](C(F)(F)F)[C@@H](Cl)C1

conformer	shape	energy above the lowest (kcal/mol)
1	C1-C2-C5-C6 63°; C7-C8-C9-F10 58°; C2 on C5 equatorial; C9 on C8 axial; Cl14 on C13 axial	0.00
2	C1-C2-C5-C6 54°; C7-C8-C9-F10 174°	3.13
3	C1-C2-C5-C6 -50°; C7-C8-C9-F10 -58°	3.21
4	C1-C2-C5-C6 72°; C7-C8-C9-F10 -58°	4.04
5	C1-C2-C5-C6 -67°; C7-C8-C9-F10 -74°	5.67